Calculated tautomers (isolated molecules, 298.15 K, from a machine-learned potential, ±0.5 kcal/mol)

tautomer A: tautomer B; ΔH (A to B) (kcal/mol); ΔG (A to B) (kcal/mol); B at equilibrium (%)
C=CC=C(C=C)C(O)=C1CC1: C=CC=C(C=C)C(=O)C1CC1; -22.5; -22.3; >99
C=CC=C(C=O)C(=C)O: C=CC=C(C=O)C(C)=O; -9.0; -10.0; >99
C=CC=C(C=O)C(=N)O: C=CC=C(C=O)C(N)=O; -12.7; -13.1; >99
C=CCC(C=O)=CC(C)=O: C=CC=C(C=O)CC(C)=O; -7.1; -6.9; >99
CC=CC(C=O)=CC(C)=O: C=CC=C(C=O)CC(C)=O; -3.3; -2.8; >99
C=CC=C(C=O)CC(=C)O: C=CC=C(C=O)CC(C)=O; -10.5; -11.7; >99
C=CCC(C=O)=CC(=C)O: C=CC=C(C=O)CC(C)=O; -16.2; -16.6; >99
C=CC=C(C=O)OC(=C)O: C=CC=C(C=O)OC(C)=O; -25.1; -26.1; >99
C=CCC(C=O)=C1C=CC(=N)C=C1: C=CC=C(C=O)c1ccc(N)cc1; -23.6; -23.5; >99